**Reaction enthalpies from bond strengths, calculated (gas phase, 298.15 K, bond dissociation enthalpies in kJ/mol, ±3 kJ/mol)**

COC(=O)c1ccc(C(=O)OC)nn1 + Cl (hydrogen chloride) -> COC(=O)Cl + COC(=O)c1cccnn1
Broken: C-C in COC(=O)c1ccc(C(=O)OC)nn1 422.5, Cl-H in Cl (hydrogen chloride) 431.1
Formed: C-Cl in COC(=O)Cl 359.7, C-H in COC(=O)c1cccnn1 457.5
ΔH = 853.6 - 817.2 = 36.4 kJ/mol

COC(=O)c1ccc(C(C)(C)C)nn1 + ClCl (chlorine) -> CC(C)(C)c1ccc(C(=O)OCCl)nn1 + Cl (hydrogen chloride)
Broken: C-H in COC(=O)c1ccc(C(C)(C)C)nn1 415.5, Cl-Cl in ClCl (chlorine) 242.0
Formed: C-Cl in CC(C)(C)c1ccc(C(=O)OCCl)nn1 342.6, H-Cl in Cl (hydrogen chloride) 431.1
ΔH = 657.5 - 773.7 = -116.2 kJ/mol

COC(=O)c1ccc(OC(C)=O)nn1 + O (water) -> COC(=O)O + CC(=O)Oc1cccnn1
Broken: C-C in COC(=O)c1ccc(OC(C)=O)nn1 425.4, O-H in O (water) 496.4
Formed: C-O in COC(=O)O 468.3, C-H in CC(=O)Oc1cccnn1 459.0
ΔH = 921.8 - 927.3 = -5.5 kJ/mol